**Calculated bond dissociation enthalpies (isolated molecules, 298.15 K, from a machine-learned potential, ±0.02 eV)**

C#Cc1cncc(C2CC2)c1

bond	radicals formed	bond dissociation enthalpy (eV)
C-H	C#Cc1cncc([C]2CC2)c1 + hydrogen atom, [H]	4.260
C-H	C#Cc1cn[c]c(C2CC2)c1 + hydrogen atom, [H]	4.663
C-H	C#Cc1cncc(C2[CH]C2)c1 + hydrogen atom, [H]	4.704
C-H	C#Cc1[c]ncc(C2CC2)c1 + hydrogen atom, [H]	4.707
C-H	C#Cc1[c]c(C2CC2)cnc1 + hydrogen atom, [H]	4.893
C-C	C#Cc1c[c]cnc1 + [CH]1CC1	4.927
C-H	[C]#Cc1cncc(C2CC2)c1 + hydrogen atom, [H]	5.688
C-C	[C]#C + [c]1cncc(C2CC2)c1	6.060

O=C(C=CC1CC1)Cc1ccc(F)cc1

bond	radicals formed	bond dissociation enthalpy (eV)
C-C	O=[C]C=CC1CC1 + [CH2]c1ccc(F)cc1	3.135
C-H	O=C([CH]c1ccc(F)cc1)C=CC1CC1 + hydrogen atom, [H]	3.655
C-H	O=C(C=C[C]1CC1)Cc1ccc(F)cc1 + hydrogen atom, [H]	4.038
C-C	O=[C]Cc1ccc(F)cc1 + [CH]=CC1CC1	4.274
C-C	[CH2]C(=O)C=CC1CC1 + Fc1cc[c]cc1	4.287
C-H	O=C(C=[C]C1CC1)Cc1ccc(F)cc1 + hydrogen atom, [H]	4.630
C-H	O=C(C=CC1[CH]C1)Cc1ccc(F)cc1 + hydrogen atom, [H]	4.713
C-H	O=C([C]=CC1CC1)Cc1ccc(F)cc1 + hydrogen atom, [H]	4.852
C-H	O=C(C=CC1CC1)Cc1[c]cc(F)cc1 + hydrogen atom, [H]	4.884
C-C	[CH]=CC(=O)Cc1ccc(F)cc1 + [CH]1CC1	4.902
C-H	O=C(C=CC1CC1)Cc1c[c]c(F)cc1 + hydrogen atom, [H]	4.989
C-F	O=C(C=CC1CC1)Cc1cc[c]cc1 + fluorine atom, [F]	5.487

N#CCCC=[N+]=[N-]

bond	radicals formed	bond dissociation enthalpy (eV)
C-C	[CH2]C#N + [CH2]C=[N+]=[N-]	2.795
C-H	N#CC[CH]C=[N+]=[N-] + hydrogen atom, [H]	3.630
C-C	[CH2]CC#N + [CH]=[N+]=[N-]	3.754
C-H	N#C[CH]CC=[N+]=[N-] + hydrogen atom, [H]	4.061
C-H	N#CCC[C]=[N+]=[N-] + hydrogen atom, [H]	4.204
C-C	[C]#N + [CH2]CC=[N+]=[N-]	5.242